Proton affinities of COC(=O)c1cccc2nccnc12 (computed, isolated molecules, 298.15 K, ±0.03 eV)

ion formed: atom, proton affinity (eV)
COC(=O)c1cccc2ncc[nH+]c12: N, 9.954
COC(=O)c1cccc2[nH+]ccnc12: N, 9.325